Computed proton affinities (isolated molecules, 298.15 K, ±0.5 kcal/mol)

**NN1CCC([N+](=O)[O-])CC1=O**

ion formed: atom | proton affinity (kcal/mol)
NN1CCC([N+](=O)[O-])CC1=[OH+]: O | 216.0
[NH3+]N1CCC([N+](=O)[O-])CC1=O: N | 208.6

**NN1CCC(c2ccccc2)CC1=O**

NN1CCC(c2ccccc2)CC1=[OH+]: O | 224.2
[NH3+]N1CCC(c2ccccc2)CC1=O: N | 213.4

**O=C(O)C1CCN(Br)C(=O)C1**

O=C(O)C1CCN(Br)C(=[OH+])C1: O | 215.2
O=C1CC(C(O)=[OH+])CCN1Br: O | 193.0